Reaction thermochemistry, computed (gas phase, 298.15 K, from a machine-learned potential, ±0.6 kcal/mol):

reaction: type | ΔH (kcal/mol) | Gibbs energy of reaction (kcal/mol)
NCc1cocc1[N+](=O)[O-] + water, O → NCc1ccoc1 + nitric acid, O[N+](=O)[O-]: reverse of the nitration of the aromatic ring with nitric acid | 28.4 | 26.5
NCc1cocc1Cl + hydrogen chloride, Cl → NCc1ccoc1 + chlorine, ClCl: reverse of the chlorination of the aromatic ring | 27.1 | 26.5
N#CC(O)c1cocc1CN → NCc1cocc1C=O + hydrogen cyanide, C#N: reverse of the addition of hydrogen cyanide to the carbonyl group | 14.1 | 2.5
NCc1coc([N+](=O)[O-])c1C=O + water, O → NCc1cocc1C=O + nitric acid, O[N+](=O)[O-]: reverse of the nitration of the aromatic ring with nitric acid | 22.1 | 20.8
NCc1coc([N+](=O)[O-])c1N + water, O → NCc1cocc1N + nitric acid, O[N+](=O)[O-]: reverse of the nitration of the aromatic ring with nitric acid | 33.3 | 31.6
methylamine, CN + Cc1cocc1N → NCc1cocc1N + methane, C: reverse of the exchange of groups with methane | -6.3 | -3.6
NCc1c(O)coc1Cl + hydrogen chloride, Cl → NCc1cocc1O + chlorine, ClCl: reverse of the chlorination of the aromatic ring | 27.7 | 27.4
NC(Cl)c1cocc1O + hydrogen chloride, Cl → NCc1cocc1O + chlorine, ClCl: reverse of the chlorination of a saturated carbon | 33.4 | 32.8